**Calculated conformers (isolated molecules, atoms numbered as in the SMILES, hydrogens last, machine-learned potential, ±0.1 kcal/mol)**

**COC(=O)[C@H]1CC[C@@H](Cc2ccccc2)C1**

conformer: shape | energy above the lowest (kcal/mol)
- 1: C1-O2-C3-O4 1°; O2-C3-C5-C6 89°; C7-C8-C9-C10 -179°; C8-C9-C10-C11 -99° | 0.00
- 2: C1-O2-C3-O4 -1°; O2-C3-C5-C6 163°; C7-C8-C9-C10 -180°; C8-C9-C10-C11 -99° | 0.02
- 3: C1-O2-C3-O4 -1°; O2-C3-C5-C6 166°; C7-C8-C9-C10 -179°; C8-C9-C10-C11 -101° | 0.06
- 4: C1-O2-C3-O4 -1°; O2-C3-C5-C6 163°; C7-C8-C9-C10 -62°; C8-C9-C10-C11 98° | 0.10
- 5: C1-O2-C3-O4 -1°; O2-C3-C5-C6 151°; C7-C8-C9-C10 -65°; C8-C9-C10-C11 -82° | 0.16

**C=C[C@H]1CC[C@H](C(N)=O)C1**

- 1: C1-C2-C3-C4 123°; C5-C6-C7-N8 145°; C6-C7-N8-H20 3° | 0.00
- 2: C1-C2-C3-C4 123°; C5-C6-C7-N8 138°; C6-C7-N8-H20 175° | 0.02
- 3: C1-C2-C3-C4 124°; C5-C6-C7-N8 94°; C6-C7-N8-H20 6° | 0.14
- 4: C1-C2-C3-C4 3°; C5-C6-C7-N8 86°; C6-C7-N8-H20 -171° | 0.72
- 5: C1-C2-C3-C4 -123°; C5-C6-C7-N8 88°; C6-C7-N8-H20 -5° | 0.89

**C=C[C@H]1CC[C@@H](C(N)=O)C1**

- 1: C1-C2-C3-C4 122°; C5-C6-C7-N8 -108°; C6-C7-N8-H20 -3° | 0.00
- 2: C1-C2-C3-C4 122°; C5-C6-C7-N8 -146°; C6-C7-N8-H20 -174° | 0.09
- 3: C1-C2-C3-C4 117°; C5-C6-C7-N8 -88°; C6-C7-N8-H20 -1° | 0.28
- 4: C1-C2-C3-C4 -113°; C5-C6-C7-N8 -55°; C6-C7-N8-H20 14° | 0.86
- 5: C1-C2-C3-C4 -122°; C5-C6-C7-N8 -144°; C6-C7-N8-H20 0° | 0.95

**O=C(NC1CCCCC1)N[C@]12N[C@H]1SC[C@H]1CCN[C@@H]12**

- 1: O1-C2-N3-C4 -7°; C2-N3-C4-C5 157°; O1-C2-N10-C11 -140°; C2-N10-C11-N12 131°; hydrogen bond N3-H···N19 2.02 Å | 0.00
- 2: O1-C2-N3-C4 9°; C2-N3-C4-C5 73°; O1-C2-N10-C11 7°; C2-N10-C11-N12 30°; hydrogen bond N10-H···N19 2.07 Å; hydrogen bond N12-H···O1 2.20 Å | 0.23
- 3: O1-C2-N3-C4 -13°; C2-N3-C4-C5 161°; O1-C2-N10-C11 -163°; C2-N10-C11-N12 -79°; hydrogen bond N3-H···N12 2.28 Å | 1.69
- 4: O1-C2-N3-C4 -10°; C2-N3-C4-C5 -76°; O1-C2-N10-C11 2°; C2-N10-C11-N12 151°; hydrogen bond N19-H···O1 2.20 Å | 1.91
- 5: O1-C2-N3-C4 12°; C2-N3-C4-C5 -158°; O1-C2-N10-C11 10°; C2-N10-C11-N12 35°; hydrogen bond N12-H···O1 2.27 Å | 1.99

**O=C(NC1CCCCC1)N[C@]12N[C@H]1SC[C@@H]1CCN[C@H]12**

- 1: O1-C2-N3-C4 8°; C2-N3-C4-C5 81°; O1-C2-N10-C11 154°; C2-N10-C11-N12 151° | 0.00
- 2: O1-C2-N3-C4 -10°; C2-N3-C4-C5 161°; O1-C2-N10-C11 -16°; C2-N10-C11-N12 141° | 1.12
- 3: O1-C2-N3-C4 11°; C2-N3-C4-C5 -159°; O1-C2-N10-C11 161°; C2-N10-C11-N12 -49°; hydrogen bond N3-H···N19 2.09 Å | 4.39
- 4: O1-C2-N3-C4 7°; C2-N3-C4-C5 -79°; O1-C2-N10-C11 158°; C2-N10-C11-N12 -48°; hydrogen bond N3-H···N19 2.06 Å | 4.45
- 5: O1-C2-N3-C4 4°; C2-N3-C4-C5 -80°; O1-C2-N10-C11 11°; C2-N10-C11-N12 32°; hydrogen bond N12-H···O1 2.20 Å | 4.84

**O=C(NC1CCCCC1)N[C@]12N[C@H]1SC[C@@H]1CCN[C@@H]12**

- 1: O1-C2-N3-C4 -10°; C2-N3-C4-C5 83°; O1-C2-N10-C11 -12°; C2-N10-C11-N12 38°; hydrogen bond N10-H···N19 2.08 Å; hydrogen bond N12-H···O1 2.11 Å | 0.00
- 2: O1-C2-N3-C4 -1°; C2-N3-C4-C5 79°; O1-C2-N10-C11 -145°; C2-N10-C11-N12 117°; hydrogen bond N3-H···N19 2.08 Å | 0.77
- 3: O1-C2-N3-C4 10°; C2-N3-C4-C5 76°; O1-C2-N10-C11 10°; C2-N10-C11-N12 27°; hydrogen bond N10-H···N19 2.03 Å; hydrogen bond N12-H···O1 2.15 Å | 2.03
- 4: O1-C2-N3-C4 -9°; C2-N3-C4-C5 158°; O1-C2-N10-C11 -21°; C2-N10-C11-N12 133° | 3.26
- 5: O1-C2-N3-C4 167°; C2-N3-C4-C5 164°; O1-C2-N10-C11 -21°; C2-N10-C11-N12 132° | 4.21